Heats of reaction, computed (isolated molecules, 298.15 K, ±0.5 kcal/mol)

| reaction | ΔH (kcal/mol) | Gibbs energy of reaction (kcal/mol) |
| --- | --- | --- |
| O=C(CCl)OC=S + Cl = CC(=O)OC=S + ClCl | 21.8 | 21.1 |
| CC + O=COC=S = CC(=O)OC=S + C | -11.4 | -11.0 |
| CC(=O)O + OC=S = CC(=O)OC=S + O | 7.5 | 8.4 |